## Bonds broken and formed, calculated (gas phase, 298.15 K, bond dissociation enthalpies in kcal/mol, from a machine-learned potential, ±0.6 kcal/mol)

CS(=O)(=O)COCc1ccc(C#N)cc1 + S → N#Cc1ccc(S)cc1 + COCS(C)(=O)=O
Broken: C-C in CS(=O)(=O)COCc1ccc(C#N)cc1 101.8, S-H in S 90.9
Formed: C-S in N#Cc1ccc(S)cc1 88.1, C-H in COCS(C)(=O)=O 98.1
ΔH = 192.7 - 186.2 = 6.5 kcal/mol